Calculated geometry of CO[C@@H]1SC[C@H](OC(F)(F)F)[C@H]1Oc1ccnnn1, C9H10F3N3O3S (isolated molecules, Å, at the energy minimum)

Rotational constants (GHz): 0.383, 0.282, 0.194

29
CO[C@@H]1SC[C@H](OC(F)(F)F)[C@H]1Oc1ccnnn1 C9H10F3N3O3S
C -1.9023 -1.8519 -0.8778
H -2.9648 -2.0760 -0.8678
H 0.4460 0.3010 -0.9839
N 1.8733 1.1192 0.8019
S -1.1135 -2.4957 0.6132
H -2.3539 0.1265 -0.1667
H 0.9389 -1.3511 1.1430
C 0.5151 2.3828 2.2936
N 2.9571 1.7618 1.2461
C -2.1115 1.4488 -2.2474
O 1.1057 -1.9603 -0.8220
F -2.1737 1.7726 -3.5238
C -1.6311 -0.3583 -0.8209
C -0.2269 -0.1254 -0.2439
H 2.4258 -3.3909 -1.3488
O -0.4001 0.7845 0.8501
H -1.4440 -2.2821 -1.7658
F -1.2302 2.2590 -1.6469
H 1.6873 3.7701 3.4412
F -3.3008 1.7031 -1.6894
H 2.5210 -2.9001 0.3580
C 1.8465 -3.1167 -0.4736
C 1.6730 2.9970 2.6872
C 0.6857 1.4205 1.3011
H -0.4564 2.6167 2.6998
H 1.1804 -3.9365 -0.1991
N 2.8775 2.6859 2.1641
C 0.3441 -1.4617 0.2343
O -1.7681 0.1573 -2.1560